Calculated heats of reaction (isolated molecules, 298.15 K, ±0.02 eV)

reaction,type,ΔH (eV),Gibbs energy of reaction (eV)
OOCCCCl + C (methane) → CCCOO + CCl (chloromethane),exchange of groups with methane,0.228,0.161
OOCCCCl + C (methane) → CCCl (chloroethane) + CCOO,exchange of groups with methane,0.136,0.037